Calculated electron affinities of radicals (gas phase, 298.15 K, from a machine-learned potential, ±0.02 eV)

| radical | anion | electron affinity (eV) |
| --- | --- | --- |
| CC(C)N[C]([SiH3])C(=O)O | CC(C)N[C-]([SiH3])C(=O)O | 1.724 |
| N#C[C]1CCSCC1 | N#C[C-]1CCSCC1 | 1.529 |